Reaction thermochemistry (computed, isolated molecules, 298.15 K, from a machine-learned potential, ±4 kJ/mol)

reaction: ΔH (kJ/mol)
- CC(=O)c1ccc2ccc(C=O)nc2c1 + chlorine, ClCl → CC(=O)c1cc2nc(C=O)ccc2cc1Cl + hydrogen chloride, Cl: -98
- CC(=O)c1ccc2ccc(C=O)nc2c1 + methane, C → acetaldehyde, CC=O + Cc1ccc2ccc(C=O)nc2c1: 40
- CC(=O)c1ccc2ccc(C=O)nc2c1 + nitric acid, O[N+](=O)[O-] → CC(=O)c1ccc2c([N+](=O)[O-])cc(C=O)nc2c1 + water, O: -97
- CC(=O)c1ccc2ccc(C=O)nc2c1 + nitric acid, O[N+](=O)[O-] → CC(=O)c1ccc2ccc(C=O)nc2c1[N+](=O)[O-] + water, O: -85
- CC(=O)c1ccc2ccc(C=O)nc2c1 + hydrogen peroxide, OO → CC(=O)c1ccc2ccc(C(=O)O)nc2c1 + water, O: -367
- CC(=O)c1ccc2ccc(C=O)nc2c1 + hydrogen, [H][H] → CC(=O)c1ccc2ccc(CO)nc2c1: -76
- CC(=O)c1ccc2ccc(C=O)nc2c1 + hydroxylamine, NO → CC(=NO)c1ccc2ccc(C=O)nc2c1 + water, O: -45
- CC(=O)c1ccc2ccc(C=O)nc2c1 + chlorine, ClCl → O=Cc1ccc2ccc(C(=O)CCl)cc2n1 + hydrogen chloride, Cl: -99